# Conformers of NC[C@H]1C[C@H](C#Cc2cocn2)[C@H](NC(=O)n2cnnn2)[C@H]1F (computed, isolated molecules, atoms numbered as in the SMILES, hydrogens last, from a machine-learned potential, ±0.004 eV)

| conformer | shape | energy above the lowest (eV) |
| --- | --- | --- |
| 1 | H24-N1-C2-C3 -76°; N1-C2-C3-C4 -47°; C5-C13-N14-C15 174°; C13-N14-C15-O16 15°; N14-C15-N17-C18 -175° | 0.000 |
| 2 | H24-N1-C2-C3 -69°; N1-C2-C3-C4 65°; C5-C13-N14-C15 170°; C13-N14-C15-O16 11°; N14-C15-N17-C18 -176° | 0.011 |
| 3 | H24-N1-C2-C3 64°; N1-C2-C3-C4 -177°; C5-C13-N14-C15 134°; C13-N14-C15-O16 8°; N14-C15-N17-C18 -179° | 0.015 |
| 4 | H24-N1-C2-C3 -61°; N1-C2-C3-C4 63°; C5-C13-N14-C15 172°; C13-N14-C15-O16 12°; N14-C15-N17-C18 -176° | 0.027 |
| 5 | H24-N1-C2-C3 175°; N1-C2-C3-C4 180°; C5-C13-N14-C15 -78°; C13-N14-C15-O16 -16°; N14-C15-N17-C18 178° | 0.028 |